Calculated conformers of C[C@@H](CO)O[C@@H]1c2c(cnnc2N(C)C)[C@H]1C(C)(C)CF (isolated molecules, atoms numbered as in the SMILES, hydrogens last, machine-learned potential, ±0.1 kcal/mol)

conformer  shape                                                                                           relative energy (kcal/mol)
1          C1-C2-C3-O4 -179°; C2-C3-O4-H28 -55°; C1-C2-O5-C6 82°; C2-O5-C6-C7 176°; N11-C12-N13-C14 160°   0.00
2          C1-C2-C3-O4 62°; C2-C3-O4-H28 51°; C1-C2-O5-C6 137°; C2-O5-C6-C7 -177°; N11-C12-N13-C14 -162°   0.86
3          C1-C2-C3-O4 59°; C2-C3-O4-H28 97°; C1-C2-O5-C6 174°; C2-O5-C6-C7 64°; N11-C12-N13-C14 -148°     0.90
4          C1-C2-C3-O4 -63°; C2-C3-O4-H28 79°; C1-C2-O5-C6 78°; C2-O5-C6-C7 176°; N11-C12-N13-C14 12°      2.63
5          C1-C2-C3-O4 -149°; C2-C3-O4-H28 -157°; C1-C2-O5-C6 178°; C2-O5-C6-C7 64°; N11-C12-N13-C14 -12°  2.67